Calculated electron affinities of radicals (isolated molecules, 298.15 K, ±0.5 kcal/mol)

radical: anion, electron affinity (kcal/mol)
- COC(=O)[CH]C(O)S: COC(=O)[CH-]C(O)S, 54.7
- COC(=O)CC(O)[S]: COC(=O)CC(O)[S-], 60.3
- CC1CCN(C[NH])CC1: CC1CCN(C[NH-])CC1, 24.3
- NC[C](N)C(=O)NCF: NC[C-](N)C(=O)NCF, 28.7
- [NH]C(CN)C(=O)NCF: [NH-]C(CN)C(=O)NCF, 44.6
- NCC(N)C(=O)[N]CF: NCC(N)C(=O)[N-]CF, 77.4